Proton affinities, calculated (isolated molecules, 298.15 K, machine-learned potential, ±0.5 kcal/mol)

C=Cc1ccc(-c2ccccc2)nc1

ion formed,atom,proton affinity (kcal/mol)
C=Cc1ccc(-c2ccccc2)[nH+]c1,N,230.2

C=Cc1ccc(Br)cn1

ion formed,atom,proton affinity (kcal/mol)
C=Cc1ccc(Br)c[nH+]1,N,220.3

C=Cc1ccc(Br)nc1

ion formed,atom,proton affinity (kcal/mol)
C=Cc1ccc(Br)[nH+]c1,N,218.6

C=Cc1ccc(C#N)nc1

ion formed,atom,proton affinity (kcal/mol)
C=Cc1ccc(C#N)[nH+]c1,N,211.1
C=Cc1ccc(C#[NH+])nc1,N,193.9

C=Cc1ccc(C(C)(C)C)cn1

ion formed,atom,proton affinity (kcal/mol)
C=Cc1ccc(C(C)(C)C)c[nH+]1,N,230.5

C=Cc1ccc(C(C)(C)C)nc1

ion formed,atom,proton affinity (kcal/mol)
C=Cc1ccc(C(C)(C)C)[nH+]c1,N,230.9